Calculated acidities of CC(C)CCc1cccc(S)c1 (gas phase, 298.15 K, ±2 kJ/mol)

| ion formed | atom | deprotonation enthalpy (kJ/mol) |
| --- | --- | --- |
| CC(C)CCc1cccc([S-])c1 | S | 1419 |